**Bond lengths and angles (calculated, gas phase, atoms numbered as in the SMILES, hydrogens last)**

C/C(=C\N(C)C)Cc1ccccc1

| bond | length (Å) |
| --- | --- |
| C1-C2 | 1.498 |
| C2=C3 | 1.339 |
| C3-N4 | 1.416 |
| N4-C5 | 1.456 |
| N4-C6 | 1.451 |
| C2-C7 | 1.505 |
| C7-C8 | 1.511 |
| C8:C9 | 1.396 |
| C9:C10 | 1.389 |
| C10:C11 | 1.392 |
| C11:C12 | 1.389 |
| C12:C13 | 1.393 |
| C13:C8 | 1.392 |

| angle | value (degrees) |
| --- | --- |
| C1-C2-C3 | 122.7 |
| C1-C2-C7 | 117.2 |
| C3-C2-C7 | 120.1 |
| C2-C3-N4 | 124.4 |
| C3-N4-C5 | 113.2 |
| C3-N4-C6 | 111.9 |
| C5-N4-C6 | 111.0 |
| C2-C7-C8 | 112.7 |
| C7-C8-C9 | 120.0 |
| C7-C8-C13 | 121.4 |
| C9-C8-C13 | 118.6 |
| C8-C9-C10 | 120.8 |
| C9-C10-C11 | 120.1 |
| C10-C11-C12 | 119.6 |

C/C(=C/N(C)C)[S@@](C)=O

| bond | length (Å) |
| --- | --- |
| C1-C2 | 1.505 |
| C2=C3 | 1.353 |
| C3-N4 | 1.371 |
| N4-C5 | 1.444 |
| N4-C6 | 1.450 |
| C2-S7 | 1.777 |
| S7-C8 | 1.801 |
| S7=O9 | 1.486 |

| angle | value (degrees) |
| --- | --- |
| C1-C2-C3 | 120.1 |
| C1-C2-S7 | 114.7 |
| C3-C2-S7 | 124.9 |
| C2-C3-N4 | 133.6 |
| C3-N4-C5 | 122.3 |
| C3-N4-C6 | 116.3 |
| C5-N4-C6 | 114.5 |
| C2-S7-C8 | 97.9 |
| C2-S7-O9 | 106.7 |
| C8-S7-O9 | 105.2 |

C/C(=C\N(C)C)[S@@](C)=O

| bond | length (Å) |
| --- | --- |
| C1-C2 | 1.501 |
| C2=C3 | 1.351 |
| C3-N4 | 1.370 |
| N4-C5 | 1.446 |
| N4-C6 | 1.449 |
| C2-S7 | 1.771 |
| S7-C8 | 1.801 |
| S7=O9 | 1.485 |

| angle | value (degrees) |
| --- | --- |
| C1-C2-C3 | 132.0 |
| C1-C2-S7 | 115.8 |
| C3-C2-S7 | 112.2 |
| C2-C3-N4 | 131.5 |
| C3-N4-C5 | 121.5 |
| C3-N4-C6 | 116.7 |
| C5-N4-C6 | 114.2 |
| C2-S7-C8 | 98.2 |
| C2-S7-O9 | 108.2 |
| C8-S7-O9 | 104.6 |

C/C(=C/N(C)C)c1ccc(N)cc1

| bond | length (Å) |
| --- | --- |
| C1-C2 | 1.506 |
| C2=C3 | 1.348 |
| C3-N4 | 1.408 |
| N4-C5 | 1.451 |
| N4-C6 | 1.457 |
| C2-C7 | 1.476 |
| C7:C8 | 1.398 |
| C8:C9 | 1.389 |
| C9:C10 | 1.393 |
| C10-N11 | 1.398 |
| C10:C12 | 1.397 |
| C12:C13 | 1.385 |
| C13:C7 | 1.401 |

| angle | value (degrees) |
| --- | --- |
| C1-C2-C3 | 117.9 |
| C1-C2-C7 | 116.9 |
| C3-C2-C7 | 125.2 |
| C2-C3-N4 | 128.1 |
| C3-N4-C5 | 112.3 |
| C3-N4-C6 | 115.0 |
| C5-N4-C6 | 111.0 |
| C2-C7-C8 | 121.0 |
| C2-C7-C13 | 121.8 |
| C8-C7-C13 | 117.1 |
| C7-C8-C9 | 121.7 |
| C8-C9-C10 | 120.6 |
| C9-C10-N11 | 120.9 |
| C9-C10-C12 | 118.4 |

C/C(=C\N(C)C)c1ccc(N)cc1

| bond | length (Å) |
| --- | --- |
| C1-C2 | 1.500 |
| C2=C3 | 1.345 |
| C3-N4 | 1.412 |
| N4-C5 | 1.451 |
| N4-C6 | 1.456 |
| C2-C7 | 1.477 |
| C7:C8 | 1.399 |
| C8:C9 | 1.387 |
| C9:C10 | 1.395 |
| C10-N11 | 1.399 |
| C10:C12 | 1.395 |
| C12:C13 | 1.387 |
| C13:C7 | 1.399 |

| angle | value (degrees) |
| --- | --- |
| C1-C2-C3 | 121.4 |
| C1-C2-C7 | 119.0 |
| C3-C2-C7 | 119.6 |
| C2-C3-N4 | 124.5 |
| C3-N4-C5 | 112.2 |
| C3-N4-C6 | 113.8 |
| C5-N4-C6 | 111.0 |
| C2-C7-C8 | 121.3 |
| C2-C7-C13 | 121.7 |
| C8-C7-C13 | 117.0 |
| C7-C8-C9 | 121.8 |
| C8-C9-C10 | 120.6 |
| C9-C10-N11 | 120.8 |
| C9-C10-C12 | 118.3 |

C/C(=C/N(C)C)c1ccccc1

| bond | length (Å) |
| --- | --- |
| C1-C2 | 1.506 |
| C2=C3 | 1.348 |
| C3-N4 | 1.404 |
| N4-C5 | 1.451 |
| N4-C6 | 1.456 |
| C2-C7 | 1.478 |
| C7:C8 | 1.399 |
| C8:C9 | 1.391 |
| C9:C10 | 1.389 |
| C10:C11 | 1.392 |
| C11:C12 | 1.388 |
| C12:C7 | 1.401 |

| angle | value (degrees) |
| --- | --- |
| C1-C2-C3 | 118.3 |
| C1-C2-C7 | 116.8 |
| C3-C2-C7 | 124.9 |
| C2-C3-N4 | 128.3 |
| C3-N4-C5 | 112.6 |
| C3-N4-C6 | 115.6 |
| C5-N4-C6 | 111.2 |
| C2-C7-C8 | 120.7 |
| C2-C7-C12 | 121.1 |
| C8-C7-C12 | 118.1 |
| C7-C8-C9 | 121.0 |
| C8-C9-C10 | 120.2 |
| C9-C10-C11 | 119.3 |
| C10-C11-C12 | 120.4 |